# Computed reaction enthalpies from bond strengths (gas phase, 298.15 K, bond dissociation enthalpies in kJ/mol, from a machine-learned potential, ±2 kJ/mol)

CC=CC + hydrogen peroxide (OO) -> water (O) + CC=C(C)O: ΔH -289.0 kJ/mol
  broken: H-C in CC=CC 453.3, O-O in hydrogen peroxide (OO) 209.5
  formed: H-O in water (O) 496.4, C-O in CC=C(C)O 455.4

CC(=O)C(=O)C[N+](=O)[O-] + water (O) -> pyruvic acid (CC(=O)C(=O)O) + nitromethane (C[N+](=O)[O-]): ΔH -45.5 kJ/mol
  broken: C-C in CC(=O)C(=O)C[N+](=O)[O-] 332.7, O-H in water (O) 496.4
  formed: C-O in pyruvic acid (CC(=O)C(=O)O) 451.9, C-H in nitromethane (C[N+](=O)[O-]) 422.7

C=CCCCCCCN + methane (C) -> C=CCCCCC + ethylamine (CCN): ΔH 9.9 kJ/mol
  broken: C-C in C=CCCCCCCN 371.7, C-H in methane (C) 438.0
  formed: C-C in C=CCCCCC 374.1, C-H in ethylamine (CCN) 425.7